Geometry, computed (gas phase, Å, at the energy minimum)

CN[C@]1(NC(=O)Nc2nnno2)C[C@H](CCO)CS1, C9H16N6O3S:

35
CN[C@]1(NC(=O)Nc2nnno2)C[C@H](CCO)CS1
H -1.05 0.45 -2.73
H 2.05 -2.51 -0.00
C -1.98 0.16 1.31
H 1.05 0.97 1.22
O 3.73 2.99 -1.11
H 3.83 0.36 -1.32
C 1.05 -0.02 0.77
C -0.10 -0.13 -0.23
N -1.34 -0.61 0.42
S 0.40 -1.45 -1.41
O -4.90 -1.82 2.20
C -3.77 -1.54 1.59
H 3.73 1.92 0.67
H -2.31 0.86 -1.55
H -0.49 1.82 -0.21
C 2.05 -1.66 -0.68
C 3.13 2.05 -0.23
H 4.57 2.62 -1.41
H 3.13 -0.55 0.81
H 2.19 0.86 -1.73
H 2.75 -1.86 -1.49
O -1.62 1.26 1.69
C 2.36 -0.36 0.05
C -1.32 1.14 -1.93
N -5.24 -3.14 1.68
N -4.34 -3.44 0.88
N -3.17 -0.36 1.85
H 2.18 2.51 0.06
H -1.71 -1.52 0.19
C 2.88 0.71 -0.90
N -3.37 -2.48 0.77
N -0.28 1.12 -0.92
H 0.89 -0.75 1.56
H -1.38 2.14 -2.35
H -3.61 0.25 2.52

Rotational constants (GHz): 0.775, 0.167, 0.155

CN[C@]1(NC(=O)Nc2nnno2)C[C@@H](CCO)CS1, C9H16N6O3S:

35
CN[C@]1(NC(=O)Nc2nnno2)C[C@@H](CCO)CS1
C 3.01 -0.83 0.31
C -0.28 0.79 -0.51
C -0.44 -4.30 -1.09
H -1.05 3.39 -0.96
O 0.88 -1.35 -2.52
H -0.24 1.99 2.64
H 2.08 0.09 -1.24
O -0.70 -5.49 -1.59
S 0.35 -0.21 1.89
C 0.44 -2.03 -1.62
H -2.13 5.98 1.01
H 2.98 -0.80 1.39
H -1.56 3.96 1.98
N -0.72 -4.19 0.18
H 0.73 2.38 0.46
N 0.08 -3.36 -1.92
H -1.64 1.16 1.93
H 0.05 1.06 -1.51
C -1.25 4.25 0.97
N -1.23 -6.21 -0.44
C -0.28 1.97 0.45
H -2.29 2.64 0.03
H 2.89 -1.87 -0.01
O -2.13 5.22 0.43
N 2.01 0.07 -0.23
C -0.57 1.36 1.82
H -1.29 0.37 -0.58
N -1.20 -5.42 0.51
C -1.27 3.05 0.05
H 3.99 -0.49 -0.01
N 0.27 -1.64 -0.34
H 0.22 -3.61 -2.88
H -0.23 4.64 1.03
H -0.14 -2.28 0.32
C 0.64 -0.27 0.08

Rotational constants (GHz): 0.655, 0.150, 0.146

CC(C)[C@H]1C[C@@H](C(=O)O)CCC1=O, C10H16O3:

29
CC(C)[C@H]1C[C@@H](C(=O)O)CCC1=O
H 0.89 -3.69 1.38
C 1.64 0.70 -0.02
O -2.87 1.95 -2.20
H 0.84 -3.28 -0.33
C 1.30 1.77 -1.03
H 1.93 2.63 -0.84
H 1.16 -1.85 3.13
H 0.93 -0.98 -1.05
H -0.54 -2.93 0.70
C 1.13 -1.58 1.00
H -0.96 0.35 0.94
C -1.05 0.89 -1.12
O 2.57 0.81 0.74
C 0.74 -1.15 2.41
H -3.80 2.17 -2.09
C 0.55 -2.94 0.66
C -2.51 1.26 -1.09
H -0.34 -1.16 2.54
C -0.72 -0.11 -0.02
H -0.41 2.62 -0.03
H 1.12 -0.16 2.65
O -3.29 1.02 -0.21
H -0.42 2.86 -1.77
C -0.18 2.14 -0.98
H -0.86 0.44 -2.11
H -1.37 -0.99 -0.11
H 2.22 -1.65 0.96
C 0.75 -0.54 -0.06
H 1.54 1.38 -2.02

Rotational constants (GHz): 1.193, 0.522, 0.413